Conformers, calculated (gas phase, atoms numbered as in the SMILES, hydrogens last, ±0.004 eV)

**OCC[C@@H]1CCN[C@H]2CC[C@H]12**

conformer,shape,ΔE (eV)
1,H12-O1-C2-C3 -176°; O1-C2-C3-C4 66°; C2-C3-C4-C5 -165°,0.000
2,H12-O1-C2-C3 179°; O1-C2-C3-C4 -177°; C2-C3-C4-C5 -164°,0.005
3,H12-O1-C2-C3 59°; O1-C2-C3-C4 -179°; C2-C3-C4-C5 -62°,0.011
4,H12-O1-C2-C3 65°; O1-C2-C3-C4 -62°; C2-C3-C4-C5 -59°,0.014
5,H12-O1-C2-C3 178°; O1-C2-C3-C4 71°; C2-C3-C4-C5 -68°,0.048

**OCC[C@@H]1CCN[C@@H]2CCCC[C@@H]12**

conformer,shape,ΔE (eV)
1,H14-O1-C2-C3 -176°; O1-C2-C3-C4 -57°; C2-C3-C4-C5 -53°; C3 on C4 equatorial; C9 on C8 equatorial; C12 on C13 equatorial; N7 on C8 equatorial; C4 on C13 equatorial,0.000
2,H14-O1-C2-C3 -58°; O1-C2-C3-C4 -55°; C2-C3-C4-C5 -55°; C3 on C4 equatorial; C9 on C8 equatorial; C12 on C13 equatorial; N7 on C8 equatorial; C4 on C13 equatorial,0.007
3,H14-O1-C2-C3 180°; O1-C2-C3-C4 -178°; C2-C3-C4-C5 70°; C3 on C4 equatorial; C9 on C8 equatorial; C12 on C13 equatorial; N7 on C8 equatorial; C4 on C13 equatorial,0.028
4,H14-O1-C2-C3 -178°; O1-C2-C3-C4 76°; C2-C3-C4-C5 66°; C3 on C4 equatorial; C9 on C8 equatorial; C12 on C13 equatorial; N7 on C8 equatorial; C4 on C13 equatorial,0.045
5,H14-O1-C2-C3 63°; O1-C2-C3-C4 63°; C2-C3-C4-C5 -137°; C3 on C4 equatorial; C9 on C8 equatorial; C12 on C13 equatorial; N7 on C8 equatorial; C4 on C13 equatorial,0.054

**OCC[C@@H]1CCN[C@@H]2CCCC[C@H]12**

conformer,shape,ΔE (eV)
1,H14-O1-C2-C3 59°; O1-C2-C3-C4 -179°; C2-C3-C4-C5 -68°; C3 on C4 equatorial; C9 on C8 equatorial; C12 on C13 axial; N7 on C8 axial; C4 on C13 equatorial,0.000
2,H14-O1-C2-C3 178°; O1-C2-C3-C4 67°; C2-C3-C4-C5 -83°; C3 on C4 equatorial; C9 on C8 equatorial; C12 on C13 axial; N7 on C8 axial; C4 on C13 equatorial,0.024
3,H14-O1-C2-C3 -64°; O1-C2-C3-C4 -72°; C2-C3-C4-C5 -169°; C3 on C4 equatorial; C9 on C8 equatorial; C12 on C13 axial; N7 on C8 axial; C4 on C13 equatorial,0.025
4,H14-O1-C2-C3 72°; O1-C2-C3-C4 -81°; C2-C3-C4-C5 38°; C3 on C4 equatorial; C9 on C8 equatorial; C12 on C13 axial; N7 on C8 axial; C4 on C13 equatorial,0.119
5,H14-O1-C2-C3 61°; O1-C2-C3-C4 57°; C2-C3-C4-C5 -176°,0.216

**OCC[C@@H]1CCNC[C@@H](B(O)O)[C@@H]1F**

conformer,shape,ΔE (eV)
1,H15-O1-C2-C3 163°; O1-C2-C3-C4 -61°; C2-C3-C4-C5 -147°; C8-C9-B10-O11 30°; C9-B10-O11-H29 4°; hydrogen bond O11-H···N7 1.97 Å,0.000
2,H15-O1-C2-C3 177°; O1-C2-C3-C4 54°; C2-C3-C4-C5 179°; C8-C9-B10-O11 176°; C9-B10-O11-H29 0°,0.163
3,H15-O1-C2-C3 -67°; O1-C2-C3-C4 -66°; C2-C3-C4-C5 65°; C8-C9-B10-O11 134°; C9-B10-O11-H29 -4°,0.216
4,H15-O1-C2-C3 175°; O1-C2-C3-C4 -74°; C2-C3-C4-C5 67°; C8-C9-B10-O11 -154°; C9-B10-O11-H29 3°,0.245
5,H15-O1-C2-C3 177°; O1-C2-C3-C4 80°; C2-C3-C4-C5 -59°; C8-C9-B10-O11 150°; C9-B10-O11-H29 176°,0.291

**OCC[C@@H]1CCNC[C@@H](B(O)O)[C@H]1F**

conformer,shape,ΔE (eV)
1,H15-O1-C2-C3 -59°; O1-C2-C3-C4 -172°; C2-C3-C4-C5 -66°; C8-C9-B10-O11 46°; C9-B10-O11-H29 178°,0.000
2,H15-O1-C2-C3 176°; O1-C2-C3-C4 168°; C2-C3-C4-C5 -179°; C8-C9-B10-O11 86°; C9-B10-O11-H29 0°,0.083
3,H15-O1-C2-C3 -177°; O1-C2-C3-C4 -75°; C2-C3-C4-C5 64°; C8-C9-B10-O11 -141°; C9-B10-O11-H29 -8°,0.144
4,H15-O1-C2-C3 -61°; O1-C2-C3-C4 -65°; C2-C3-C4-C5 69°; C8-C9-B10-O11 -118°; C9-B10-O11-H29 180°,0.180
5,H15-O1-C2-C3 178°; O1-C2-C3-C4 178°; C2-C3-C4-C5 -77°; C8-C9-B10-O11 -176°; C9-B10-O11-H29 -178°,0.185

**OCC[C@@H]1CCNC[C@@H]1COc1ccc(C#Cc2ccccc2)o1**

conformer,shape,ΔE (eV)
1,H25-O1-C2-C3 -46°; O1-C2-C3-C4 -60°; C2-C3-C4-C5 -162°; C8-C9-C10-O11 153°; C9-C10-O11-C12 175°; C3 on C4 equatorial; C10 on C9 axial,0.000
2,H25-O1-C2-C3 -47°; O1-C2-C3-C4 -59°; C2-C3-C4-C5 -162°; C8-C9-C10-O11 153°; C9-C10-O11-C12 173°; C3 on C4 equatorial; C10 on C9 axial,0.032
3,H25-O1-C2-C3 65°; O1-C2-C3-C4 75°; C2-C3-C4-C5 -64°; C8-C9-C10-O11 156°; C9-C10-O11-C12 -78°; C3 on C4 equatorial; C10 on C9 axial,0.133
4,H25-O1-C2-C3 63°; O1-C2-C3-C4 55°; C2-C3-C4-C5 -175°; C8-C9-C10-O11 -65°; C9-C10-O11-C12 179°; C3 on C4 equatorial; C10 on C9 axial,0.140
5,H25-O1-C2-C3 177°; O1-C2-C3-C4 83°; C2-C3-C4-C5 -54°; C8-C9-C10-O11 67°; C9-C10-O11-C12 -180°; C3 on C4 axial; C10 on C9 equatorial,0.176